Calculated reaction thermochemistry (isolated molecules, 298.15 K, ±0.7 kcal/mol):

reaction	type	reaction enthalpy (kcal/mol)
C#Cc1ccc(CC)nn1 + ClCl = C#Cc1cc(Cl)c(CC)nn1 + Cl	chlorination of the aromatic ring	-28.6
C#Cc1ccc(Cc2ccccc2)nn1 + C = C#C + Cc1ccc(Cc2ccccc2)nn1	exchange of groups with methane	4.0
C#Cc1ccc(OC)nn1 + ClCl = C#Cc1cc(Cl)c(OC)nn1 + Cl	chlorination of the aromatic ring	-26.7